## Calculated geometry (gas phase, Å, at the energy minimum)

### NC[C@@H](CO)[C@@H]1C[C@H]2C[C@@H]2COC[C@@H]1CN, C12H24N2O2

Rotational constants (GHz): 0.589, 0.452, 0.350

40
NC[C@@H](CO)[C@@H]1C[C@H]2C[C@@H]2COC[C@@H]1CN C12H24N2O2
H 1.7360 3.1177 1.4817
C 2.0204 -0.8299 -0.9540
C -0.1511 -0.4335 -2.1294
H 1.9648 0.6677 1.5355
C 1.2356 2.4986 0.7357
H -0.4932 -2.4903 -0.5399
N -0.0335 3.1588 0.3991
H 0.2517 -0.0068 -3.0461
H -0.7465 -0.9123 2.0589
H -2.5834 -3.5285 -0.0036
O -1.5148 -0.0338 -2.0781
H 3.4990 -1.3873 -2.2597
H 0.1307 4.1186 0.1274
C 0.3310 1.3009 2.7281
H -2.7681 -2.5613 1.5295
C 0.1470 0.1924 0.4445
N 2.7032 -0.7638 -2.2476
H 1.0874 1.0436 -1.2583
H 1.7348 -1.8711 -0.7866
H 1.9168 2.4259 -0.1175
H -0.4697 2.7028 -0.3939
C 0.7658 0.0395 -0.9652
C -2.2979 -1.3147 -0.2268
C -2.3619 -2.6150 0.5299
C -1.0347 -1.9713 0.2386
O -1.0235 1.7017 2.6543
H 0.9197 2.0324 3.2946
H -3.4094 -0.6999 -1.9765
H -2.5830 -0.4593 0.3743
H -0.8132 0.6884 0.2992
H -2.2151 -1.9786 -2.2646
H 2.6614 -0.5382 -0.1148
H 0.7276 -1.6609 1.4557
H -1.0437 2.4276 2.0136
H 3.0661 0.1692 -2.3985
C -2.4235 -1.0657 -1.6941
C -0.1830 -1.1360 1.1525
C 0.9834 1.1191 1.3526
H 0.3519 0.3705 3.2928
H -0.0851 -1.5171 -2.2435

### NC[C@@H](CO)[C@@H]1C[C@H]2C[C@H]2COC[C@@H]1CN, C12H24N2O2

Rotational constants (GHz): 0.652, 0.402, 0.318

40
NC[C@@H](CO)[C@@H]1C[C@H]2C[C@H]2COC[C@@H]1CN C12H24N2O2
C 2.7069 0.6424 -0.9997
O -1.0982 -3.3174 0.2972
H -1.3718 -1.1960 -2.2017
H 0.3450 -2.1895 -0.6713
H -0.5837 0.9651 -2.0759
C 1.3826 0.3193 -1.6446
H -2.0318 -0.9370 0.7424
C 1.5169 0.1319 1.4826
H 0.1912 -1.9954 1.0725
H 0.3074 1.8653 1.3493
H 3.4070 -0.1799 -0.9233
C -0.3766 -2.1091 0.1517
H -1.5183 1.1601 0.0890
N -2.0132 1.1234 2.5296
H 2.0671 2.4375 -0.0343
H -2.5633 0.8626 3.3367
H 1.6621 -0.6660 0.7581
H 1.6095 -0.3049 2.4776
H -1.8926 2.1276 2.5773
H 3.7789 2.0818 0.1643
H -3.7368 -1.9791 -0.6782
H -2.5786 -0.0741 -1.5789
C -0.6465 0.5017 0.0272
C 2.7886 1.6296 0.1264
H 1.2756 -0.7071 -1.9713
O 2.6007 1.0438 1.4047
C -2.0672 -1.0220 -1.3775
N -2.9962 -2.1604 -1.3443
C 2.4077 1.1288 -2.3914
C -0.7089 0.4648 2.5741
H -1.8091 -3.2923 -0.3618
H 2.2003 2.1843 -2.5095
H -0.8809 -0.6117 2.6373
C 0.0996 0.9976 -1.2240
H 2.9397 0.6758 -3.2136
H -0.1151 0.7428 3.4523
C 0.1264 0.7830 1.3317
H 0.3027 2.0602 -1.0701
C -1.2908 -0.9022 -0.0646
H -3.4361 -2.2854 -2.2460

### COC(=O)[C@@H]1Nc2[nH]nc(C(N)=O)c2C[C@@H](OC)N1, C10H15N5O4

Rotational constants (GHz): 0.785, 0.227, 0.187

34
COC(=O)[C@@H]1Nc2[nH]nc(C(N)=O)c2C[C@@H](OC)N1 C10H15N5O4
H 0.9589 2.7811 -2.2421
O 2.1215 -3.2076 0.8503
O 2.2132 -2.8713 -1.3652
O -2.5282 3.2642 0.3029
H -0.5372 2.6878 -1.2858
H -1.0218 -0.1415 -2.5445
O 0.4959 0.9104 -1.6478
C 0.8937 -1.3691 -0.0941
H 0.6837 -1.9338 1.8604
H 0.2808 -0.0276 3.5677
C 1.7894 -2.5951 -0.1328
C -0.3829 -0.2219 1.5592
C 0.0631 2.1968 -2.0532
C -2.1752 2.9517 1.4300
H -2.3672 -0.4471 -0.5559
N 0.1599 -1.4286 1.1595
H -2.1625 1.2561 -0.9418
C -0.5543 -0.0382 -1.5581
H 4.0090 -3.7829 -0.8642
H -2.8496 4.6025 2.3963
H 1.5672 -0.4986 -0.0978
C -1.6469 0.3736 -0.5729
H -0.5236 2.1361 -2.9757
N -0.2360 0.3327 2.7870
C 3.1171 -3.9833 -1.4507
H 0.5433 -1.6474 -2.0505
N -0.8743 1.5124 2.9036
H 3.3587 -4.0786 -2.5022
N 0.0126 -1.3338 -1.2490
C -1.4157 1.7070 1.7006
H -2.0323 3.4392 3.4073
H 2.6352 -4.8831 -1.0797
N -2.4412 3.6965 2.5275
C -1.1541 0.6417 0.8114

### CS[C@@]1(O)CO[C@@H]2C[C@@]21NC(=O)N[C@@]12NCCC[C@@H]1c1[nH]nnc12, C14H20N6O3S

Rotational constants (GHz): 0.413, 0.161, 0.143

44
CS[C@@]1(O)CO[C@@H]2C[C@@]21NC(=O)N[C@@]12NCCC[C@@H]1c1[nH]nnc12 C14H20N6O3S
H -2.9690 -2.3654 -1.6290
H -0.4404 -1.3434 -0.1487
H 2.6974 0.1448 1.1229
C 2.3283 1.0395 1.6375
C 0.5385 -1.2794 1.8346
H 1.5713 0.7787 5.0402
H -3.1797 -1.4145 -3.1784
O -2.6056 0.9722 -0.2437
C -1.7168 0.2559 0.2037
H -0.5730 -2.8916 -2.2698
H 3.1122 -0.0324 3.3457
C 0.2824 0.0421 3.4792
H 0.9285 2.0017 3.9539
C -2.5170 -1.7567 -2.3977
H -0.6558 0.1174 4.0273
H 1.2586 -3.2148 4.1792
H 0.8298 2.0520 -4.4739
C -1.0738 -2.0403 -2.7052
H 1.3258 3.1022 -3.1381
H -1.6864 1.2493 1.8887
N 1.0394 -2.6798 3.3581
C -1.4254 -0.8211 -1.9234
N 0.9030 1.2450 1.3837
C -1.1532 0.3462 -2.8606
C 0.5496 2.4291 -3.4931
N 0.7707 -2.4661 1.2098
O -0.5657 -1.6864 -3.9597
H 0.7314 1.3721 0.3907
H -1.9606 -0.3435 -4.7205
H 3.2988 1.7021 3.4675
N -1.3040 0.3881 1.5231
N 1.0847 -3.3200 2.1498
O -2.1806 1.2823 -2.9627
C -0.9894 -0.3563 -4.2218
C 0.6974 -1.3943 3.1665
C 0.0749 0.1910 1.8989
S 0.4227 1.1006 -2.2848
H -2.5110 1.4107 -2.0569
C 2.6132 0.9178 3.1503
H -0.3967 2.9601 -3.5469
C 1.3434 0.9942 3.9954
H -0.2495 0.1095 -4.8657
H 2.8523 1.8957 1.2187
N -1.1008 -0.6943 -0.5445

### O=CC1(NS(=O)(=O)[C@@H]2CCN[C@@H]3NCOC[C@H]32)CC1, C11H19N3O4S

Rotational constants (GHz): 0.851, 0.197, 0.175

38
O=CC1(NS(=O)(=O)[C@@H]2CCN[C@@H]3NCOC[C@H]32)CC1 C11H19N3O4S
C 3.4990 -1.1949 -2.7151
H 2.5521 -2.0665 -0.4693
H -3.9546 0.4186 3.8889
H 2.4207 0.3255 -3.5143
C -2.9923 0.5624 3.4222
H -0.1723 1.4964 1.1838
O -0.9985 -2.3047 -0.0312
H -3.8102 -1.7140 0.9361
O 2.4720 -2.1561 -2.5274
C 0.5643 2.0534 -0.7768
H 1.1183 -0.8421 0.9468
C -2.8218 -0.1042 2.0729
H -1.3600 -1.5424 2.3186
O -5.1496 -0.4315 1.7326
H 3.9619 -1.4271 -3.6690
H 0.4298 -0.4735 -1.9804
H -2.1272 0.5475 4.0668
N -1.5315 -0.6875 1.8048
N 1.6912 1.7830 -1.6752
O -1.9205 -0.0548 -0.5597
C 0.5944 -0.2660 0.1799
H -3.8573 1.8105 1.8193
N 3.0291 0.1609 -2.7202
C 0.6372 1.2331 0.5052
H 4.2369 -1.3015 -1.9115
C -2.9340 1.3935 2.1904
H 1.5707 1.4485 1.0278
C 2.2847 0.4729 -1.5126
H 1.0697 -2.7288 -1.1879
S -1.0739 -0.8983 0.2249
C 1.1995 -0.5634 -1.2078
H -2.0362 1.9572 1.9976
H 3.0147 0.4271 -0.6861
H 0.5546 3.1171 -0.5456
C 1.8246 -1.9557 -1.2881
H 2.4081 2.4883 -1.5861
C -4.0210 -0.8096 1.5323
H -0.3722 1.8265 -1.2865